Bond dissociation enthalpy by substituent, calculated (gas phase, 298.15 K, ±2 kJ/mol)

| substituent | molecule | product | bond dissociation enthalpy (kJ/mol) |
| --- | --- | --- | --- |
| silyl | NC(=O)CCC(=O)[SiH3] | NC(=O)C[CH]C(=O)[SiH3] + [H] | 376 |
| H | NC(=O)CCC=O | NC(=O)C[CH]C=O + [H] | 377 |
| cyclopropyl | NC(=O)CCC(=O)C1CC1 | NC(=O)C[CH]C(=O)C1CC1 + [H] | 382 |
| methyl | CC(=O)CCC(N)=O | CC(=O)[CH]CC(N)=O + [H] | 382 |
| 4-(trifluoromethyl)phenyl | NC(=O)CCC(=O)c1ccc(C(F)(F)F)cc1 | NC(=O)C[CH]C(=O)c1ccc(C(F)(F)F)cc1 + [H] | 382 |
| mercapto | NC(=O)CCC(=O)S | NC(=O)C[CH]C(=O)S + [H] | 384 |
| hydroxy | NC(=O)CCC(=O)O | NC(=O)C[CH]C(=O)O + [H] | 391 |
| acetamido | CC(=O)NC(=O)CCC(N)=O | CC(=O)NC(=O)[CH]CC(N)=O + [H] | 391 |

| substituent | molecule | product | bond dissociation enthalpy (kJ/mol) |
| --- | --- | --- | --- |
| acetoxy | CC(=O)OC(N)C(=O)OCC(N)=O | CC(=O)OC(N)C([O])=O + [CH2]C(N)=O | 363 |
| phenyl | NC(=O)COC(=O)C(N)c1ccccc1 | [CH2]C(N)=O + NC(C([O])=O)c1ccccc1 | 363 |
| fluoro | NC(=O)COC(=O)C(N)F | [CH2]C(N)=O + NC(F)C([O])=O | 364 |
| methoxy | COC(N)C(=O)OCC(N)=O | COC(N)C([O])=O + [CH2]C(N)=O | 365 |
| chloro | NC(=O)COC(=O)C(N)Cl | [CH2]C(N)=O + NC(Cl)C([O])=O | 373 |
| bromo | NC(=O)COC(=O)C(N)Br | [CH2]C(N)=O + NC(Br)C([O])=O | 375 |
| nitro | NC(=O)COC(=O)C(N)[N+](=O)[O-] | [CH2]C(N)=O + NC(C([O])=O)[N+](=O)[O-] | 380 |
| carbamoyl | NC(=O)COC(=O)C(N)C(N)=O | [CH2]C(N)=O + NC(=O)C(N)C([O])=O | 382 |

| substituent | molecule | product | bond dissociation enthalpy (kJ/mol) |
| --- | --- | --- | --- |
| methylsulfonyl | CC(CCO)CS(C)(=O)=O | C[C](CCO)CS(C)(=O)=O + [H] | 388 |
| chloro | CC(CCl)CCO | C[C](CCl)CCO + [H] | 400 |
| methoxy | COCC(C)CCO | COC[C](C)CCO + [H] | 400 |
| ethyl | CCCC(C)CCO | CCC[C](C)CCO + [H] | 401 |
| trifluoromethyl | CC(CCO)CC(F)(F)F | C[C](CCO)CC(F)(F)F + [H] | 401 |
| methylthio | CSCC(C)CCO | CSC[C](C)CCO + [H] | 401 |
| phenyl | CC(CCO)Cc1ccccc1 | C[C](CCO)Cc1ccccc1 + [H] | 404 |
| acetamido | CC(=O)NCC(C)CCO | C[C](CCO)CNC(C)=O + [H] | 418 |